Reaction thermochemistry (calculated, gas phase, 298.15 K, ±4 kJ/mol)

reaction,ΔH (kJ/mol)
CCC + Cc1cccc(OCC#N)c1 ⇌ CC(C)c1cccc(OCC#N)c1 + C,-17
CC(C)c1cc(Cl)cc(OCC(C)(C)C)c1 + Cl ⇌ CC(C)c1cccc(OCC(C)(C)C)c1 + ClCl,125
CC(C)c1cccc(OCC(F)(F)F)c1[N+](=O)[O-] + O ⇌ CC(C)c1cccc(OCC(F)(F)F)c1 + O[N+](=O)[O-],99